# Calculated electron affinities of radicals (isolated molecules, 298.15 K, machine-learned potential, ±2 kJ/mol)

radical: anion; electron affinity (kJ/mol)
[O]N1CCN(O)CC1: [O-]N1CCN(O)CC1; 74
O=CN1CCN([S])CC1: O=CN1CCN([S-])CC1; 166